# Conformers, computed (isolated molecules, atoms numbered as in the SMILES, hydrogens last, ±0.1 kcal/mol)

## CC(=O)N/C=C\C=N\C(=O)O

conformer: shape | energy above the lowest (kcal/mol)
- 1: C1-C2-N4-C5 -179°; C2-N4-C5-C6 -180°; C5-C6-C7-N8 0°; C7-N8-C9-O10 1°; N8-C9-O11-H19 -180°; hydrogen bond N4-H···N8 1.92 Å | 0.00
- 2: C1-C2-N4-C5 -180°; C2-N4-C5-C6 180°; C5-C6-C7-N8 0°; C7-N8-C9-O10 -2°; N8-C9-O11-H19 0°; hydrogen bond N4-H···N8 1.98 Å | 2.32
- 3: C1-C2-N4-C5 0°; C2-N4-C5-C6 180°; C5-C6-C7-N8 0°; C7-N8-C9-O10 1°; N8-C9-O11-H19 -180°; hydrogen bond N4-H···N8 1.96 Å | 3.34
- 4: C1-C2-N4-C5 0°; C2-N4-C5-C6 180°; C5-C6-C7-N8 0°; C7-N8-C9-O10 1°; N8-C9-O11-H19 0°; hydrogen bond N4-H···N8 1.97 Å | 4.30
- 5: C1-C2-N4-C5 178°; C2-N4-C5-C6 180°; C5-C6-C7-N8 -179°; C7-N8-C9-O10 1°; N8-C9-O11-H19 0° | 6.87

## CC(=O)N/C=C/C=N/[N+](=O)[O-]

- 1: C1-C2-N4-C5 178°; C2-N4-C5-C6 180°; C5-C6-C7-N8 -180°; C7-N8-N9-O10 17° | 0.00
- 2: C1-C2-N4-C5 0°; C2-N4-C5-C6 -179°; C5-C6-C7-N8 -180°; C7-N8-N9-O10 14° | 1.53
- 3: C1-C2-N4-C5 -177°; C2-N4-C5-C6 -1°; C5-C6-C7-N8 -179°; C7-N8-N9-O10 19° | 2.17
- 4: C1-C2-N4-C5 0°; C2-N4-C5-C6 -179°; C5-C6-C7-N8 0°; C7-N8-N9-O10 -8° | 3.07
- 5: C1-C2-N4-C5 177°; C2-N4-C5-C6 0°; C5-C6-C7-N8 -3°; C7-N8-N9-O10 20° | 3.48

## CC(=O)N/C=C\C=N/[N+](=O)[O-]

- 1: C1-C2-N4-C5 -178°; C2-N4-C5-C6 -180°; C5-C6-C7-N8 179°; C7-N8-N9-O10 93° | 0.00
- 2: C1-C2-N4-C5 179°; C2-N4-C5-C6 -179°; C5-C6-C7-N8 37°; C7-N8-N9-O10 76°; hydrogen bond N4-H···O11 1.95 Å | 0.64

## CC(=O)N/C=C/C=N/[SiH3]

- 1: C1-C2-N4-C5 0°; C2-N4-C5-C6 180°; C5-C6-C7-N8 -180° | 0.00
- 2: C1-C2-N4-C5 178°; C2-N4-C5-C6 -179°; C5-C6-C7-N8 180° | 0.37
- 3: C1-C2-N4-C5 0°; C2-N4-C5-C6 -179°; C5-C6-C7-N8 1° | 1.00
- 4: C1-C2-N4-C5 0°; C2-N4-C5-C6 -179°; C5-C6-C7-N8 -180° | 1.83
- 5: C1-C2-N4-C5 177°; C2-N4-C5-C6 1°; C5-C6-C7-N8 -180° | 3.07